# Computed enthalpies of isomers (gas phase, 298.15 K, machine-learned potential, ±1.2 kJ/mol)

## C15H21P

isomer,enthalpy above the lowest of these (kJ/mol)
Cc1ccc([C@@H]2C=CCC[C@@H]2P(C)C)cc1,1
Cc1ccc([C@@H]2C=CCC[C@H]2P(C)C)cc1,0

## C5H8BrN

isomer,enthalpy above the lowest of these (kJ/mol)
NCCC#CCBr,171
C#CC[C@@H](N)CBr,159
CC#C[C@@H](Br)CN,155
C=CC/C=N/CBr,122
C=CC/N=C/CBr,121
C=CN[C@@H](Br)C=C,113
C=C(C)C/N=C\Br,99
C=CC/C(Br)=N/C,93
C=C(C)/C=N/CBr,91
N#CCCCCBr,7
CC[C@@H](Br)CC#N,3
C[C@@H](CBr)CC#N,0